## Calculated tautomeric equilibria (gas phase, 298.15 K, ±0.4 kcal/mol)

tautomer A             tautomer B             ΔH (A to B) (kcal/mol)  ΔG (A to B) (kcal/mol)  B at equilibrium (%)
C=C(O)OCCOc1ccccc1     CC(=O)OCCOc1ccccc1     -26.0                   -26.5                   >99
C=C(O)OCCS(C)(=O)=O    CC(=O)OCCS(C)(=O)=O    -25.5                   -25.9                   >99
CC(=O)OCC=[N+]([O-])O  CC(=O)OCC[N+](=O)[O-]  -12.7                   -12.4                   >99
C=C(O)OCC[N+](=O)[O-]  CC(=O)OCC[N+](=O)[O-]  -26.5                   -26.8                   >99
C=C(O)OCC=[N+]([O-])O  CC(=O)OCC[N+](=O)[O-]  -38.7                   -39.4                   >99
C=C(O)OCCc1ccc(Cl)cc1  CC(=O)OCCc1ccc(Cl)cc1  -26.0                   -26.5                   >99
C=C(O)OCCc1ccc(N)cc1   CC(=O)OCCc1ccc(N)cc1   -26.1                   -26.9                   >99
C=C(O)OCCc1ccco1       CC(=O)OCCc1ccco1       -26.0                   -26.2                   >99
C=C(O)OCCc1cccs1       CC(=O)OCCc1cccs1       -25.8                   -26.6                   >99
C=C(O)OCCc1ccncc1      CC(=O)OCCc1ccncc1      -26.0                   -26.4                   >99
CC(C)(C)CC=C(O)O       CC(C)(C)CCC(=O)O       -24.8                   -24.6                   >99
CC(C)CC=C(N)O          CC(C)CCC(N)=O          -23.0                   -23.1                   >99
CC(C)CCC(=N)O          CC(C)CCC(N)=O          -11.2                   -11.8                   >99
CC(C)CC=CO             CC(C)CCC=O             -7.8                    -8.1                    >99
CC(C)CC=[N+]([O-])O    CC(C)CC[N+](=O)[O-]    -11.4                   -11.2                   >99